Conformers, computed (gas phase, atoms numbered as in the SMILES, hydrogens last, ±0.1 kcal/mol)

**c1ccc(CN[C@]23CCC[C@@H]2CNCN3)cc1**

conformer: shape | energy above the lowest (kcal/mol)
- 1: C3-C4-C5-N6 -67°; C4-C5-N6-C7 -173°; C5-N6-C7-C8 -77°; N6 on C7 axial; C8 on C7 equatorial; C10 on C11 equatorial | 0.00
- 2: C3-C4-C5-N6 -144°; C4-C5-N6-C7 98°; C5-N6-C7-C8 -69°; N6 on C7 axial; C8 on C7 equatorial; C10 on C11 equatorial | 0.01
- 3: C3-C4-C5-N6 -62°; C4-C5-N6-C7 -69°; C5-N6-C7-C8 -47°; N6 on C7 axial; C8 on C7 equatorial; C10 on C11 equatorial | 0.76
- 4: C3-C4-C5-N6 -133°; C4-C5-N6-C7 -171°; C5-N6-C7-C8 -59°; N6 on C7 axial; C8 on C7 equatorial; C10 on C11 equatorial | 0.93
- 5: C3-C4-C5-N6 -113°; C4-C5-N6-C7 61°; C5-N6-C7-C8 -81°; N6 on C7 axial; C8 on C7 equatorial; C10 on C11 equatorial | 1.96

**COc1ccc([C@H](Cl)Cc2ccccc2)cc1**

- 1: C1-O2-C3-C4 1°; C5-C6-C7-Cl8 -128°; C6-C7-C9-C10 -63°; C7-C9-C10-C11 94° | 0.00
- 2: C1-O2-C3-C4 1°; C5-C6-C7-Cl8 -129°; C6-C7-C9-C10 -60°; C7-C9-C10-C11 -85° | 0.03
- 3: C1-O2-C3-C4 0°; C5-C6-C7-Cl8 53°; C6-C7-C9-C10 -63°; C7-C9-C10-C11 -88° | 0.21

**CP(C)CC(=O)C(=O)Cc1ccco1**

- 1: C1-P2-C4-C5 -78°; P2-C4-C5-O6 100°; C4-C5-C7-O8 -39°; C5-C7-C9-C10 -65°; C7-C9-C10-C11 100° | 0.00
- 2: C1-P2-C4-C5 172°; P2-C4-C5-O6 88°; C4-C5-C7-O8 -24°; C5-C7-C9-C10 -73°; C7-C9-C10-C11 85° | 0.25
- 3: C1-P2-C4-C5 -77°; P2-C4-C5-O6 101°; C4-C5-C7-O8 -38°; C5-C7-C9-C10 -76°; C7-C9-C10-C11 -100° | 0.85
- 4: C1-P2-C4-C5 175°; P2-C4-C5-O6 95°; C4-C5-C7-O8 -30°; C5-C7-C9-C10 -80°; C7-C9-C10-C11 -106° | 1.21
- 5: C1-P2-C4-C5 -179°; P2-C4-C5-O6 -91°; C4-C5-C7-O8 17°; C5-C7-C9-C10 -173°; C7-C9-C10-C11 -104° | 1.48

**Cc1ccc(CC(=O)C[C@H](O)C#N)cc1**

- 1: C4-C5-C6-C7 69°; C5-C6-C7-O8 -126°; C6-C7-C9-C10 161°; C7-C9-C10-O11 61°; C9-C10-O11-H26 -56°; hydrogen bond O11-H···O8 1.99 Å | 0.00
- 2: C4-C5-C6-C7 -109°; C5-C6-C7-O8 -105°; C6-C7-C9-C10 -168°; C7-C9-C10-O11 -65°; C9-C10-O11-H26 65°; hydrogen bond O11-H···O8 2.08 Å | 0.16
- 3: C4-C5-C6-C7 -110°; C5-C6-C7-O8 -104°; C6-C7-C9-C10 -166°; C7-C9-C10-O11 -64°; C9-C10-O11-H26 64°; hydrogen bond O11-H···O8 2.07 Å | 0.17
- 4: C4-C5-C6-C7 82°; C5-C6-C7-O8 -9°; C6-C7-C9-C10 160°; C7-C9-C10-O11 61°; C9-C10-O11-H26 -57°; hydrogen bond O11-H···O8 2.00 Å | 1.20
- 5: C4-C5-C6-C7 -92°; C5-C6-C7-O8 0°; C6-C7-C9-C10 -176°; C7-C9-C10-O11 -64°; C9-C10-O11-H26 67°; hydrogen bond O11-H···O8 2.11 Å | 1.75

**C1CO[C@H]2CSN[C@@H]2C1**

- 1: C5 on C4 equatorial; N7 on C8 equatorial | 0.00
- 2: C5 on C4 equatorial; N7 on C8 equatorial | 3.48

**C=C(/C=C/[C@H]1CO1)B(O)O**

- 1: C1-C2-C3-C4 179°; C3-C4-C5-C6 151°; C1-C2-B8-O9 29°; C2-B8-O9-H18 6°; C2-B8-O10-H19 179° | 0.00
- 2: C1-C2-C3-C4 -179°; C3-C4-C5-C6 151°; C1-C2-B8-O9 -30°; C2-B8-O9-H18 -6°; C2-B8-O10-H19 -179° | 0.24
- 3: C1-C2-C3-C4 -180°; C3-C4-C5-C6 -67°; C1-C2-B8-O9 -178°; C2-B8-O9-H18 180°; C2-B8-O10-H19 -179° | 3.32
- 4: C1-C2-C3-C4 -36°; C3-C4-C5-C6 153°; C1-C2-B8-O9 8°; C2-B8-O9-H18 -179°; C2-B8-O10-H19 179° | 3.84